Computed bond lengths and angles (isolated molecules, atoms numbered as in the SMILES, hydrogens last)

**CC(C)CC(=O)/C=C/c1ccc(Cl)cc1**

| bond | length (Å) |
| --- | --- |
| C1-C2 | 1.524 |
| C2-C3 | 1.524 |
| C2-C4 | 1.521 |
| C4-C5 | 1.512 |
| C5=O6 | 1.216 |
| C5-C7 | 1.486 |
| C7=C8 | 1.341 |
| C8-C9 | 1.461 |
| C9:C10 | 1.400 |
| C10:C11 | 1.385 |
| C11:C12 | 1.392 |
| C12-Cl13 | 1.729 |
| C12:C14 | 1.387 |
| C14:C15 | 1.389 |
| C15:C9 | 1.397 |

| angle | value (degrees) |
| --- | --- |
| C1-C2-C3 | 110.7 |
| C1-C2-C4 | 110.1 |
| C3-C2-C4 | 111.0 |
| C2-C4-C5 | 115.0 |
| C4-C5-O6 | 122.5 |
| C4-C5-C7 | 115.5 |
| O6-C5-C7 | 122.0 |
| C5-C7-C8 | 120.5 |
| C7-C8-C9 | 127.1 |
| C8-C9-C10 | 123.0 |
| C8-C9-C15 | 118.7 |
| C10-C9-C15 | 118.3 |
| C9-C10-C11 | 121.0 |
| C10-C11-C12 | 119.3 |

**C[C@@H]([C@H]1Cc2ncnc(C(F)(F)F)c2S1)N1CCC[C@@H](C(=O)O)C1**

| bond | length (Å) |
| --- | --- |
| C1-C2 | 1.528 |
| C2-C3 | 1.527 |
| C3-C4 | 1.526 |
| C4-C5 | 1.497 |
| C5:N6 | 1.321 |
| N6:C7 | 1.342 |
| C7:N8 | 1.324 |
| N8:C9 | 1.336 |
| C9-C10 | 1.512 |
| C10-F11 | 1.338 |
| C10-F12 | 1.325 |
| C10-F13 | 1.336 |
| C9:C14 | 1.385 |
| C14-S15 | 1.748 |
| C2-N16 | 1.465 |
| N16-C17 | 1.459 |
| C17-C18 | 1.520 |
| C18-C19 | 1.522 |
| C19-C20 | 1.533 |
| C20-C21 | 1.504 |
| C21=O22 | 1.204 |
| C21-O23 | 1.350 |
| C20-C24 | 1.521 |
| S15-C3 | 1.842 |
| C24-N16 | 1.457 |
| C14:C5 | 1.406 |

| angle | value (degrees) |
| --- | --- |
| C1-C2-C3 | 111.4 |
| C1-C2-N16 | 115.2 |
| C3-C2-N16 | 109.1 |
| C2-C3-C4 | 114.0 |
| C2-C3-S15 | 110.1 |
| C4-C3-S15 | 106.3 |
| C3-C4-C5 | 106.8 |
| C4-C5-N6 | 123.4 |
| C4-C5-C14 | 113.6 |
| N6-C5-C14 | 123.0 |
| C5-N6-C7 | 115.6 |
| N6-C7-N8 | 126.7 |
| C7-N8-C9 | 117.0 |
| N8-C9-C10 | 115.3 |

**CSc1ccc2cc(C(C)(C)C)oc2c1**

| bond | length (Å) |
| --- | --- |
| C1-S2 | 1.794 |
| S2-C3 | 1.760 |
| C3:C4 | 1.411 |
| C4:C5 | 1.383 |
| C5:C6 | 1.398 |
| C6:C7 | 1.440 |
| C7:C8 | 1.355 |
| C8-C9 | 1.495 |
| C9-C10 | 1.532 |
| C9-C11 | 1.532 |
| C9-C12 | 1.525 |
| C8:O13 | 1.379 |
| O13:C14 | 1.362 |
| C14:C15 | 1.387 |
| C15:C3 | 1.391 |
| C14:C6 | 1.393 |

| angle | value (degrees) |
| --- | --- |
| C1-S2-C3 | 102.6 |
| S2-C3-C4 | 115.6 |
| S2-C3-C15 | 123.8 |
| C4-C3-C15 | 120.6 |
| C3-C4-C5 | 121.6 |
| C4-C5-C6 | 118.7 |
| C5-C6-C7 | 136.2 |
| C5-C6-C14 | 118.4 |
| C7-C6-C14 | 105.4 |
| C6-C7-C8 | 106.5 |
| C7-C8-C9 | 133.4 |
| C7-C8-O13 | 111.1 |
| C9-C8-O13 | 115.4 |
| C8-C9-C10 | 109.2 |